A molecule relaxed and distorted: calculated positions (nm); atoms in the order of the SMILES, hydrogens last

**COC/N=C(/C)OC**

778.3 kJ/mol higher:
atom  x (nm)   y (nm)   z (nm)
C1    -0.0359  -0.0432  -0.3125
O2    -0.0226  -0.1434  -0.2455
C3    0.0252   -0.1258  -0.1066
N4    -0.0537  -0.0183  -0.0541
C5    -0.0228  0.0249   0.0822
C6    -0.1047  0.1109   0.1525
O7    0.0617   -0.0405  0.1217
C8    0.1229   0.0216   0.2488
H9    0.0772   -0.0202  -0.3292
H10   -0.0919  -0.0997  -0.4212
H11   -0.1075  0.0418   -0.3065
H12   0.0533   -0.2066  -0.0551
H13   0.1237   -0.0827  -0.1320
H14   -0.0648  0.2139   0.1704
H15   -0.2149  0.1436   0.0620
H16   -0.1567  0.0879   0.2417
H17   0.2111   -0.0252  0.2814
H18   0.0559   -0.0154  0.3410
H19   0.1396   0.1336   0.2664

Relaxed:
atom  x (nm)   y (nm)   z (nm)
C1    -0.0340  -0.0539  -0.3272
O2    -0.0273  -0.1574  -0.2315
C3    0.0262   -0.1134  -0.1099
N4    -0.0607  -0.0160  -0.0474
C5    -0.0291  0.0245   0.0682
C6    -0.1127  0.1249   0.1409
O7    0.0835   -0.0234  0.1286
C8    0.1172   0.0222   0.2589
H9    0.0654   -0.0121  -0.3462
H10   -0.0726  -0.0978  -0.4188
H11   -0.1003  0.0261   -0.2940
H12   0.0371   -0.2021  -0.0477
H13   0.1255   -0.0693  -0.1261
H14   -0.0556  0.2153   0.1628
H15   -0.1968  0.1504   0.0776
H16   -0.1496  0.0851   0.2354
H17   0.2087   -0.0298  0.2854
H18   0.0397   -0.0025  0.3312
H19   0.1354   0.1296   0.2600